Isomers, computed (gas phase, 298.15 K):

C10H18O (±0.5 kcal/mol):

isomer: ΔH relative to the lowest isomer listed (kcal/mol)
CC(=O)CCCCCC1CC1: 0.0
C=CCC/C(O)=C/C(C)(C)C: 3.0
CO/C=C(/C1CC1)C(C)(C)C: 24.2

C14H14O (±0.2 kcal/mol):

C#C[C@@H]1C[C@@H](c2ccccc2)CCC1=O: 0.0
C#C[C@@H]1C[C@H](c2ccccc2)CCC1=O: 1.1

C8H14OS (±0.2 kcal/mol):

C=C(/C=C/[S@@](C)=O)C(C)C: 0.0
C=C(/C=C\[S@@](C)=O)C(C)C: 4.6

C4H6N2Si (±0.3 kcal/mol):

[SiH3]c1ccncn1: 0.0
[SiH3]c1ncccn1: 0.9

C11H11ClO3S (±0.3 kcal/mol):

C[S@@](=O)COC(=O)/C=C/c1ccc(Cl)cc1: 0.0
C[S@@](=O)COC(=O)/C=C\c1ccc(Cl)cc1: 3.4

C6H6O2 (±0.18 kcal/mol):

CC(=O)/C=C\C=C=O: 0.0
CC(=O)/C=C/C=C=O: 0.6

C10H18OS (±0.2 kcal/mol):

CCO[C@@H]1C[C@@H]2CCCS[C@H]2C1: 0.0
CCO[C@@H]1C[C@H]2CCCS[C@@H]2C1: 0.1
CCO[C@@H]1C[C@H]2CCCS[C@H]2C1: 0.6
CCO[C@@H]1C[C@@H]2CCCS[C@@H]2C1: 0.8

C12H21NO3S2 (±0.8 kcal/mol):

CS(=O)(=O)[C@@H]1CCCC[C@@H]1NC(=O)[C@@H]1CCCS1: 0.0
CCO[C@@]1(C(=O)[C@@H]2C[C@H]2N)CSCS[C@H]1CCO: 50.9
CC[C@@H]1CS[C@H](COC2([N+](=O)[O-])CCSCC2)C1: 74.7